# Conformers (calculated, gas phase, atoms numbered as in the SMILES, hydrogens last, from a machine-learned potential, ±0.4 kJ/mol)

## O[C@@H]1CNCC[C@H]2CCNC[C@H]21

conformer	shape	relative energy (kJ/mol)
1	H13-O1-C2-C3 -61°; C6 on C7 axial; C2 on C12 equatorial	0.00
2	H13-O1-C2-C3 -53°; C6 on C7 equatorial; C2 on C12 axial	1.83
3	H13-O1-C2-C3 69°; C6 on C7 axial; C2 on C12 equatorial	3.01
4	H13-O1-C2-C3 -51°; C6 on C7 equatorial; C2 on C12 axial	8.42
5	H13-O1-C2-C3 -163°; C6 on C7 equatorial; C2 on C12 axial	13.51

## O[C@@H]1CNCN[C@@H]2[C@@H]1[C@@H](Cl)CC[C@@H]2F

conformer	shape	relative energy (kJ/mol)
1	H15-O1-C2-C3 66°; N6 on C7 equatorial; C2 on C8 equatorial; Cl10 on C9 axial; F14 on C13 axial; hydrogen bond O1-H···N6 2.09 Å	0.00
2	H15-O1-C2-C3 -175°; N6 on C7 equatorial; C2 on C8 equatorial; Cl10 on C9 axial; F14 on C13 axial	5.82
3	H15-O1-C2-C3 49°; N6 on C7 equatorial; C2 on C8 equatorial; Cl10 on C9 axial; F14 on C13 axial; hydrogen bond O1-H···N4 2.20 Å	20.18
4	H15-O1-C2-C3 55°; N6 on C7 equatorial; C2 on C8 equatorial; Cl10 on C9 axial; F14 on C13 axial	27.29